Bond dissociation enthalpy by substituent, computed (gas phase, 298.15 K, ±2 kJ/mol):

substituent	molecule	product	bond dissociation enthalpy (kJ/mol)
cyclopropyl	NCc1ncc(C2CC2)cn1	NCc1n[c]c(C2CC2)cn1 + [H]	438
methoxy	COc1cnc(CN)nc1	COc1[c]nc(CN)nc1 + [H]	438
hydroxy	NCc1ncc(O)cn1	NCc1n[c]c(O)cn1 + [H]	439
methoxycarbonyl	COC(=O)c1cnc(CN)nc1	COC(=O)c1[c]nc(CN)nc1 + [H]	449
carboxy	NCc1ncc(C(=O)O)cn1	NCc1n[c]c(C(=O)O)cn1 + [H]	449

substituent	molecule	product	bond dissociation enthalpy (kJ/mol)
benzyl	COC(=O)CCC(C)Cc1ccccc1	COC(=O)C[CH]C(C)Cc1ccccc1 + [H]	415
methoxy	COC(=O)CCC(C)OC	COC(=O)C[CH]C(C)OC + [H]	418
methoxycarbonyl	COC(=O)CCC(C)C(=O)OC	COC(=O)C[CH]C(C)C(=O)OC + [H]	420
amino	COC(=O)CCC(C)N	COC(=O)C[CH]C(C)N + [H]	420
carboxy	COC(=O)CCC(C)C(=O)O	COC(=O)C[CH]C(C)C(=O)O + [H]	422

substituent	molecule	product	bond dissociation enthalpy (kJ/mol)
hydroxy	C#CCCCO	C#C[CH]CCO + [H]	370
ethyl	C#CCCCCC	C#C[CH]CCCC + [H]	373
aminomethyl	C#CCCCCN	C#C[CH]CCCN + [H]	374
acetyl	C#CCCCC(C)=O	C#C[CH]CCC(C)=O + [H]	375
fluoro	C#CCCCF	C#C[CH]CCF + [H]	375